**Electron affinities of radicals (computed, gas phase, 298.15 K, machine-learned potential, ±0.02 eV)**

radical            anion               electron affinity (eV)
C=CCCC[CH]C#N      C=CCCC[CH-]C#N      1.484
[CH2]C(=O)OCCCC=C  C=CCCCOC([CH2-])=O  1.810
C=CCCCCC[O]        C=CCCCCC[O-]        1.869
C=CCCCC[O]         C=CCCCC[O-]         1.883